Binding of pairs of molecules (computed, isolated molecules, best geometry found, against the relaxed molecules far apart, ±0.004 eV)

{"pair": "C=NCC(F)F with furan (c1ccoc1)", "energy_gained_on_contact_ev": 0.177, "closest_contact": "N···H 2.53 Å"}
{"pair": "CN(C)CO with chlorobenzene (Clc1ccccc1)", "energy_gained_on_contact_ev": 0.212, "closest_contact": "H···C 2.52 Å"}
{"pair": "F/C=C/S with benzonitrile (N#Cc1ccccc1)", "energy_gained_on_contact_ev": 0.227, "closest_contact": "H···N 2.59 Å"}
{"pair": "hydrazine (NN) with ethylene glycol (OCCO)", "energy_gained_on_contact_ev": 0.360, "closest_contact": "N···H 1.86 Å"}
{"pair": "c1cnc[nH]1 with c1cnc[nH]1", "energy_gained_on_contact_ev": 0.419, "closest_contact": "N···H 1.94 Å"}
{"pair": "hydrosulfide ([SH-]) with dimethylamine (CNC)", "energy_gained_on_contact_ev": 0.474, "closest_contact": "S···H 2.39 Å"}